## Calculated conformers of C=C(CF)CO/C=C/CC(=O)O (gas phase, atoms numbered as in the SMILES, hydrogens last, from a machine-learned potential, ±0.1 kcal/mol)

conformer	shape	ΔE (kcal/mol)
1	C1-C2-C3-F4 -122°; C1-C2-C5-O6 -122°; C2-C5-O6-C7 -179°; C5-O6-C7-C8 0°; C7-C8-C9-C10 127°	0.00
2	C1-C2-C3-F4 124°; C1-C2-C5-O6 125°; C2-C5-O6-C7 -66°; C5-O6-C7-C8 151°; C7-C8-C9-C10 123°	1.47
3	C1-C2-C3-F4 122°; C1-C2-C5-O6 -3°; C2-C5-O6-C7 -79°; C5-O6-C7-C8 166°; C7-C8-C9-C10 123°	1.67
4	C1-C2-C3-F4 -2°; C1-C2-C5-O6 -128°; C2-C5-O6-C7 68°; C5-O6-C7-C8 -164°; C7-C8-C9-C10 121°	1.87